Computed conformers of C1CS[C@@H]2N[C@H](C[C@]34CCC[C@@H]3CCC4)CCC[C@H]2C1 (gas phase, atoms numbered as in the SMILES, hydrogens last, machine-learned potential, ±0.1 kcal/mol):

conformer: shape | ΔE (kcal/mol)
- 1: N5-C6-C7-C8 70°; C6-C7-C8-C9 -82°; N5 on C4 equatorial; C18 on C19 equatorial | 0.00
- 2: N5-C6-C7-C8 176°; C6-C7-C8-C9 -46°; N5 on C4 equatorial; C18 on C19 equatorial | 0.09
- 3: N5-C6-C7-C8 92°; C6-C7-C8-C9 54°; N5 on C4 equatorial; C18 on C19 equatorial | 2.13
- 4: N5-C6-C7-C8 -39°; C6-C7-C8-C9 -54°; N5 on C4 equatorial; C18 on C19 equatorial | 2.54